## Deprotonation enthalpies, calculated (isolated molecules, 298.15 K, ±0.03 eV)

### NN(Cc1nccnn1)C(=O)NC1CCOc2nncnc21

| ion formed | atom | deprotonation enthalpy (eV) |
| --- | --- | --- |
| NN(Cc1nccnn1)C(=O)[N-]C1CCOc2nncnc21 | N | 14.798 |
| [NH-]N(Cc1nccnn1)C(=O)NC1CCOc2nncnc21 | N | 15.694 |

### NN(c1ccc2nncc(B(O)O)c2c1)C(F)F

| ion formed | atom | deprotonation enthalpy (eV) |
| --- | --- | --- |
| NN(c1ccc2nncc(B([O-])O)c2c1)C(F)F | O | 14.680 |
| [NH-]N(c1ccc2nncc(B(O)O)c2c1)C(F)F | N | 15.631 |

### NNC(=NO)C1CC(C#CC(=O)O)(Sc2cncnc2)CCO1

| ion formed | atom | deprotonation enthalpy (eV) |
| --- | --- | --- |
| NNC(=NO)C1CC(C#CC(=O)[O-])(Sc2cncnc2)CCO1 | O | 14.181 |
| NNC(=N[O-])C1CC(C#CC(=O)O)(Sc2cncnc2)CCO1 | O | 15.264 |
| N[N-]C(=NO)C1CC(C#CC(=O)O)(Sc2cncnc2)CCO1 | N | 15.403 |

### NNC(Cc1nncs1)C1CCCNC1

| ion formed | atom | deprotonation enthalpy (eV) |
| --- | --- | --- |
| N[N-]C(Cc1nncs1)C1CCCNC1 | N | 16.001 |
| NNC(Cc1nncs1)C1CCC[N-]C1 | N | 16.374 |
| [NH-]NC(Cc1nncs1)C1CCCNC1 | N | 16.382 |

### NNC(O)n1ccnc1

| ion formed | atom | deprotonation enthalpy (eV) |
| --- | --- | --- |
| NNC([O-])n1ccnc1 | O | 14.818 |
| N[N-]C(O)n1ccnc1 | N | 15.651 |